# Proton affinities (computed, gas phase, 298.15 K, ±2 kJ/mol)

## CC(CS(C)=O)OC(=O)CB(O)O

| ion formed | atom | proton affinity (kJ/mol) |
| --- | --- | --- |
| CC(CS(C)=[OH+])OC(=O)CB(O)O | O | 929 |
| CC(CS(C)=O)OC(=[OH+])CB(O)O | O | 870 |
| CC(CS(C)=O)OC(=O)CB(O)[OH2+] | O | 817 |

## CC(CS(C)=O)OC(=O)CCC(=O)O

| ion formed | atom | proton affinity (kJ/mol) |
| --- | --- | --- |
| CC(CS(C)=O)OC(=[OH+])CCC(=O)O | O | 923 |
| CC(CS(C)=[OH+])OC(=O)CCC(=O)O | O | 918 |

## CC(CS(C)=O)OC(=O)Cc1ccc(F)cc1

| ion formed | atom | proton affinity (kJ/mol) |
| --- | --- | --- |
| CC(CS(C)=[OH+])OC(=O)Cc1ccc(F)cc1 | O | 917 |
| CC(CS(C)=O)OC(=[OH+])Cc1ccc(F)cc1 | O | 894 |

## CC(CS)OC(=O)CCCO

| ion formed | atom | proton affinity (kJ/mol) |
| --- | --- | --- |
| CC(CS)OC(=[OH+])CCCO | O | 915 |
| CC(C[SH2+])OC(=O)CCCO | S | 860 |